Proton affinities (calculated, gas phase, 298.15 K, from a machine-learned potential, ±2 kJ/mol)

COC(=O)CC(=O)OC(=O)C[SiH3]:

ion formed: atom, proton affinity (kJ/mol)
COC(=O)CC(=[OH+])OC(=O)C[SiH3]: O, 869
COC(=[OH+])CC(=O)OC(=O)C[SiH3]: O, 868
COC(=O)CC(=O)OC(=[OH+])C[SiH3]: O, 856

CC(=O)OCC(C)(C)C(C)C:

CC(=[OH+])OCC(C)(C)C(C)C: O, 843
CC(=O)[OH+]CC(C)(C)C(C)C: O, 775

C#Cc1cccc(OCOC)c1:

C#Cc1cccc(OC[OH+]C)c1: O, 801
C#Cc1cccc([OH+]COC)c1: O, 796

C=CC(B(O)O)=C(Cl)c1nnnc(C(F)(F)F)c1C(F)(F)Cl:

C=CC(B(O)O)=C(Cl)c1n[nH+]nc(C(F)(F)F)c1C(F)(F)Cl: N, 857
C=CC(B(O)O)=C(Cl)c1[nH+]nnc(C(F)(F)F)c1C(F)(F)Cl: N, 854
C=CC(B(O)O)=C(Cl)c1nn[nH+]c(C(F)(F)F)c1C(F)(F)Cl: N, 845
C=CC(B(O)[OH2+])=C(Cl)c1nnnc(C(F)(F)F)c1C(F)(F)Cl: O, 743

C=CC(SC=Cc1ccccc1)C1CC1:

C=CC([SH+]C=Cc1ccccc1)C1CC1: S, 876

CSC1c2c(ncn2C=C(O)C#Cc2conn2)CCC1F:

CSC1c2c([nH+]cn2C=C(O)C#Cc2conn2)CCC1F: N, 985
C[SH+]C1c2c(ncn2C=C(O)C#Cc2conn2)CCC1F: S, 865
CSC1c2c(ncn2C=C(O)C#Cc2con[nH+]2)CCC1F: N, 827
CSC1c2c(ncn2C=C(O)C#Cc2co[nH+]n2)CCC1F: N, 797

CNc1nnc(Sc2cnc(CCO)s2)s1:

CNc1nnc(Sc2c[nH+]c(CCO)s2)s1: N, 969
CNc1n[nH+]c(Sc2cnc(CCO)s2)s1: N, 950
CNc1[nH+]nc(Sc2cnc(CCO)s2)s1: N, 943
C[NH2+]c1nnc(Sc2cnc(CCO)s2)s1: N, 859
CNc1nnc([SH+]c2cnc(CCO)s2)s1: S, 818

C#CCCC(=S)c1ccc(Cl)cc1:

C#CCCC(=[SH+])c1ccc(Cl)cc1: S, 880